Bond lengths and angles, computed (isolated molecules, atoms numbered as in the SMILES, hydrogens last):

CS(=O)(=O)[C@H]1[C@H](F)[C@H](Cl)CC[C@@]1(O)Oc1cc[nH]n1

| bond | length (Å) |
| --- | --- |
| C1-S2 | 1.763 |
| S2=O3 | 1.444 |
| S2=O4 | 1.429 |
| S2-C5 | 1.811 |
| C5-C6 | 1.521 |
| C6-F7 | 1.387 |
| C6-C8 | 1.516 |
| C8-Cl9 | 1.797 |
| C8-C10 | 1.519 |
| C10-C11 | 1.521 |
| C11-C12 | 1.520 |
| C12-O13 | 1.383 |
| C12-O14 | 1.433 |
| O14-C15 | 1.359 |
| C15:C16 | 1.409 |
| C16:C17 | 1.375 |
| C17:N18 | 1.351 |
| N18:N19 | 1.346 |
| C12-C5 | 1.546 |
| N19:C15 | 1.325 |
| C1-H20 | 1.086 |
| C1-H21 | 1.085 |
| C1-H22 | 1.088 |
| C5-H23 | 1.091 |
| C6-H24 | 1.090 |
| C8-H25 | 1.087 |
| C10-H26 | 1.088 |
| C10-H27 | 1.092 |
| C11-H28 | 1.090 |
| C11-H29 | 1.089 |
| O13-H30 | 0.970 |
| C16-H31 | 1.073 |
| C17-H32 | 1.075 |
| N18-H33 | 1.002 |

| angle | value (degrees) |
| --- | --- |
| C1-S2-O3 | 106.8 |
| C1-S2-O4 | 108.5 |
| C1-S2-C5 | 103.6 |
| O3-S2-O4 | 119.7 |
| O3-S2-C5 | 107.2 |
| O4-S2-C5 | 109.9 |
| S2-C5-C6 | 110.0 |
| S2-C5-C12 | 111.6 |
| C6-C5-C12 | 110.9 |
| C5-C6-F7 | 109.3 |
| C5-C6-C8 | 112.3 |
| F7-C6-C8 | 109.4 |
| C6-C8-Cl9 | 110.0 |
| C6-C8-C10 | 110.3 |

CS(=O)(=O)[C@H]1[C@H](F)[C@@H](Cl)CC[C@]1(O)Oc1cc[nH]n1

| bond | length (Å) |
| --- | --- |
| C1-S2 | 1.763 |
| S2=O3 | 1.431 |
| S2=O4 | 1.445 |
| S2-C5 | 1.812 |
| C5-C6 | 1.526 |
| C6-F7 | 1.391 |
| C6-C8 | 1.518 |
| C8-Cl9 | 1.786 |
| C8-C10 | 1.516 |
| C10-C11 | 1.522 |
| C11-C12 | 1.520 |
| C12-O13 | 1.382 |
| C12-O14 | 1.427 |
| O14-C15 | 1.349 |
| C15:C16 | 1.408 |
| C16:C17 | 1.373 |
| C17:N18 | 1.349 |
| N18:N19 | 1.354 |
| C12-C5 | 1.558 |
| N19:C15 | 1.324 |
| C1-H20 | 1.083 |
| C1-H21 | 1.089 |
| C1-H22 | 1.085 |
| C5-H23 | 1.090 |
| C6-H24 | 1.090 |
| C8-H25 | 1.090 |
| C10-H26 | 1.088 |
| C10-H27 | 1.089 |
| C11-H28 | 1.088 |
| C11-H29 | 1.089 |
| O13-H30 | 0.970 |
| C16-H31 | 1.073 |
| C17-H32 | 1.075 |
| N18-H33 | 1.001 |

| angle | value (degrees) |
| --- | --- |
| C1-S2-O3 | 107.0 |
| C1-S2-O4 | 107.0 |
| C1-S2-C5 | 107.8 |
| O3-S2-O4 | 119.7 |
| O3-S2-C5 | 107.7 |
| O4-S2-C5 | 107.0 |
| S2-C5-C6 | 114.0 |
| S2-C5-C12 | 109.2 |
| C6-C5-C12 | 109.4 |
| C5-C6-F7 | 108.5 |
| C5-C6-C8 | 110.8 |
| F7-C6-C8 | 107.4 |
| C6-C8-Cl9 | 108.9 |
| C6-C8-C10 | 112.6 |

CS(=O)(=O)[C@H]1[C@H](F)[C@H](F)N[C@@]1(/C=N/O)C(F)(F)F

| bond | length (Å) |
| --- | --- |
| C1-S2 | 1.764 |
| S2=O3 | 1.430 |
| S2=O4 | 1.433 |
| S2-C5 | 1.793 |
| C5-C6 | 1.523 |
| C6-F7 | 1.372 |
| C6-C8 | 1.524 |
| C8-F9 | 1.400 |
| C8-N10 | 1.408 |
| N10-C11 | 1.458 |
| C11-C12 | 1.507 |
| C12=N13 | 1.270 |
| N13-O14 | 1.388 |
| C11-C15 | 1.544 |
| C15-F16 | 1.329 |
| C15-F17 | 1.335 |
| C15-F18 | 1.330 |
| C11-C5 | 1.555 |
| C1-H19 | 1.086 |
| C1-H20 | 1.088 |
| C1-H21 | 1.085 |
| C5-H22 | 1.092 |
| C6-H23 | 1.088 |
| C8-H24 | 1.086 |
| N10-H25 | 1.009 |
| C12-H26 | 1.086 |
| O14-H27 | 0.960 |

| angle | value (degrees) |
| --- | --- |
| C1-S2-O3 | 108.4 |
| C1-S2-O4 | 107.8 |
| C1-S2-C5 | 102.3 |
| O3-S2-O4 | 121.0 |
| O3-S2-C5 | 109.3 |
| O4-S2-C5 | 106.4 |
| S2-C5-C6 | 116.8 |
| S2-C5-C11 | 118.6 |
| C6-C5-C11 | 102.6 |
| C5-C6-F7 | 112.1 |
| C5-C6-C8 | 100.2 |
| F7-C6-C8 | 111.6 |
| C6-C8-F9 | 107.3 |
| C6-C8-N10 | 102.6 |

CS(=O)(=O)[C@H]1[C@H](F)[C@@H](F)N[C@]1(/C=N\O)C(F)(F)F

| bond | length (Å) |
| --- | --- |
| C1-S2 | 1.763 |
| S2=O3 | 1.431 |
| S2=O4 | 1.433 |
| S2-C5 | 1.803 |
| C5-C6 | 1.533 |
| C6-F7 | 1.376 |
| C6-C8 | 1.515 |
| C8-F9 | 1.418 |
| C8-N10 | 1.396 |
| N10-C11 | 1.454 |
| C11-C12 | 1.523 |
| C12=N13 | 1.276 |
| N13-O14 | 1.397 |
| C11-C15 | 1.541 |
| C15-F16 | 1.329 |
| C15-F17 | 1.335 |
| C15-F18 | 1.332 |
| C11-C5 | 1.565 |
| C1-H19 | 1.088 |
| C1-H20 | 1.086 |
| C1-H21 | 1.084 |
| C5-H22 | 1.091 |
| C6-H23 | 1.087 |
| C8-H24 | 1.085 |
| N10-H25 | 1.007 |
| C12-H26 | 1.081 |
| O14-H27 | 0.960 |

| angle | value (degrees) |
| --- | --- |
| C1-S2-O3 | 107.8 |
| C1-S2-O4 | 108.4 |
| C1-S2-C5 | 108.1 |
| O3-S2-O4 | 120.2 |
| O3-S2-C5 | 104.4 |
| O4-S2-C5 | 107.3 |
| S2-C5-C6 | 112.5 |
| S2-C5-C11 | 120.9 |
| C6-C5-C11 | 105.6 |
| C5-C6-F7 | 109.6 |
| C5-C6-C8 | 103.5 |
| F7-C6-C8 | 109.1 |
| C6-C8-F9 | 106.2 |
| C6-C8-N10 | 104.2 |